Geometry, calculated (gas phase, Å, at the energy minimum)

C=C/C=C(\C(=O)C1CC1)c1ccc(OC)cc1, C15H16O2

33
C=C/C=C(\C(=O)C1CC1)c1ccc(OC)cc1 C15H16O2
C -2.437 3.817 -2.178
C -1.418 3.262 -1.507
C -1.356 1.833 -1.267
C -0.391 1.159 -0.603
C 0.793 1.873 -0.027
O 1.384 2.747 -0.637
C 1.200 1.487 1.349
C 1.785 2.589 2.206
C 2.681 1.534 1.665
C -0.482 -0.298 -0.379
C -1.705 -0.929 -0.114
C -1.781 -2.297 0.066
C -0.627 -3.079 -0.009
O -0.802 -4.412 0.185
C 0.351 -5.228 0.107
C 0.601 -2.474 -0.261
C 0.660 -1.093 -0.439
H -2.481 4.882 -2.353
H -3.243 3.212 -2.572
H -0.610 3.877 -1.139
H -2.191 1.258 -1.654
H 0.610 0.728 1.839
H 1.537 2.568 3.255
H 1.835 3.561 1.739
H 3.058 0.778 2.337
H 3.320 1.808 0.840
H -2.604 -0.332 -0.029
H -2.723 -2.783 0.278
H 0.810 -5.168 -0.882
H 1.085 -4.948 0.865
H 0.012 -6.242 0.289
H 1.508 -3.055 -0.326
H 1.620 -0.636 -0.642

Rotational constants (GHz): 0.692, 0.272, 0.210

O=C(Nc1ccccc1)Nc1cc(S)c(O)c2ncncc12, C15H12N4O2S

34
O=C(Nc1ccccc1)Nc1cc(S)c(O)c2ncncc12 C15H12N4O2S
O 2.237 -2.088 -1.432
C 1.364 -1.294 -1.143
N 0.683 -1.261 0.043
C 0.876 -2.083 1.168
C -0.022 -1.918 2.225
C 0.106 -2.675 3.380
C 1.131 -3.608 3.494
C 2.020 -3.769 2.439
C 1.906 -3.017 1.273
N 0.992 -0.298 -2.036
C -0.069 0.622 -1.871
C -1.247 0.485 -2.564
C -2.304 1.422 -2.446
S -3.756 1.157 -3.389
C -2.168 2.492 -1.590
O -3.154 3.398 -1.435
C -0.968 2.650 -0.857
N -0.885 3.726 -0.030
C 0.246 3.869 0.620
N 1.338 3.068 0.549
C 1.249 2.024 -0.248
C 0.089 1.734 -0.999
H -0.085 -0.615 0.109
H -0.821 -1.192 2.140
H -0.597 -2.533 4.188
H 1.235 -4.200 4.391
H 2.821 -4.491 2.515
H 2.594 -3.149 0.456
H 1.342 -0.469 -2.963
H -1.373 -0.365 -3.223
H -4.402 2.238 -2.939
H -2.820 4.045 -0.793
H 0.326 4.718 1.285
H 2.115 1.377 -0.318

Rotational constants (GHz): 0.411, 0.150, 0.137

CN(C)c1ncc2c(n1)[C@@H](Cc1ccno1)C[C@@H]2N(C)CF, C15H20FN5O

42
CN(C)c1ncc2c(n1)[C@@H](Cc1ccno1)C[C@@H]2N(C)CF C15H20FN5O
C 0.290 -3.118 3.220
N 0.829 -1.805 3.507
C 1.125 -1.524 4.897
C 0.635 -0.791 2.624
N 0.990 0.451 3.019
C 0.845 1.430 2.131
C 0.339 1.200 0.863
C -0.004 -0.113 0.573
N 0.120 -1.123 1.419
C -0.522 -0.242 -0.835
C -1.717 -1.178 -0.942
C -2.142 -1.377 -2.353
C -1.555 -1.129 -3.552
C -2.512 -1.593 -4.491
N -3.581 -2.073 -3.915
O -3.350 -1.937 -2.545
C -0.810 1.222 -1.216
C 0.082 2.111 -0.302
N 1.323 2.616 -0.900
C 1.099 3.669 -1.877
C 2.293 1.681 -1.274
F 1.929 0.912 -2.421
H 0.814 -3.845 3.837
H 0.433 -3.359 2.173
H -0.780 -3.174 3.444
H 0.210 -1.439 5.490
H 1.676 -0.595 4.973
H 1.724 -2.340 5.298
H 1.141 2.420 2.459
H 0.292 -0.637 -1.450
H -1.462 -2.142 -0.498
H -2.557 -0.780 -0.369
H -0.592 -0.688 -3.737
H -2.462 -1.590 -5.567
H -1.858 1.439 -0.998
H -0.641 1.426 -2.270
H -0.467 3.004 0.001
H 0.542 4.479 -1.409
H 0.545 3.328 -2.757
H 2.060 4.057 -2.209
H 2.463 0.959 -0.481
H 3.211 2.188 -1.558

Rotational constants (GHz): 0.339, 0.197, 0.137

CN(C)c1ncc2c(n1)[C@@H](Cc1ccno1)C[C@H]2N(C)CF, C15H20FN5O

42
CN(C)c1ncc2c(n1)[C@@H](Cc1ccno1)C[C@H]2N(C)CF C15H20FN5O
C 1.915 -0.824 3.731
N 0.736 -1.492 3.223
C 0.618 -2.907 3.512
C 0.074 -0.966 2.155
N -0.863 -1.743 1.575
C -1.558 -1.211 0.573
C -1.323 0.083 0.125
C -0.313 0.769 0.775
N 0.408 0.285 1.777
C -0.108 2.147 0.204
C 1.376 2.452 -0.053
C 1.996 1.494 -1.008
C 2.499 0.239 -0.880
C 2.868 -0.111 -2.202
N 2.612 0.843 -3.059
O 2.053 1.872 -2.301
C -1.003 2.146 -1.051
C -1.954 0.923 -0.961
N -2.145 0.294 -2.265
C -1.020 -0.485 -2.762
C -3.400 -0.270 -2.497
F -3.641 -1.458 -1.746
H 1.759 0.249 3.743
H 2.099 -1.175 4.744
H 2.801 -1.038 3.123
H 0.917 -3.073 4.544
H -0.408 -3.228 3.374
H 1.257 -3.509 2.859
H -2.307 -1.844 0.114
H -0.469 2.876 0.934
H 1.909 2.392 0.894
H 1.485 3.463 -0.446
H 2.580 -0.338 0.022
H 3.312 -1.024 -2.564
H -1.565 3.071 -1.158
H -0.393 2.041 -1.947
H -2.946 1.250 -0.640
H -0.847 -1.398 -2.186
H -1.213 -0.756 -3.798
H -0.111 0.112 -2.736
H -4.190 0.417 -2.204
H -3.495 -0.569 -3.538

Rotational constants (GHz): 0.325, 0.262, 0.181

O=C(CCF)OC(=O)Cc1ccccc1, C11H11FO3

26
O=C(CCF)OC(=O)Cc1ccccc1 C11H11FO3
O -1.323 -2.059 -0.582
C -0.315 -1.621 -1.061
C 1.071 -2.157 -0.834
C 1.125 -3.118 0.325
F 0.957 -2.416 1.510
O -0.287 -0.590 -1.945
C -1.411 0.240 -2.078
O -1.771 0.525 -3.175
C -1.968 0.794 -0.788
C -0.882 1.303 0.126
C -0.218 2.492 -0.182
C 0.811 2.954 0.628
C 1.191 2.229 1.755
C 0.533 1.046 2.067
C -0.501 0.587 1.258
H 1.386 -2.660 -1.751
H 1.752 -1.321 -0.676
H 0.329 -3.857 0.264
H 2.093 -3.613 0.371
H -2.653 1.587 -1.077
H -2.535 0.003 -0.302
H -0.508 3.054 -1.060
H 1.317 3.877 0.382
H 1.992 2.587 2.384
H 0.822 0.474 2.938
H -1.006 -0.338 1.504

Rotational constants (GHz): 0.696, 0.582, 0.366

C#CC[C@@H](Cl)CC(F)(F)F, C6H6ClF3

16
C#CC[C@@H](Cl)CC(F)(F)F C6H6ClF3
C -0.749 2.493 1.258
C 0.083 1.816 0.710
C 1.073 0.975 0.043
C 0.930 -0.508 0.378
Cl 1.341 -0.771 2.101
C -0.455 -1.092 0.144
C -0.848 -1.158 -1.309
F -1.047 0.051 -1.850
F 0.090 -1.767 -2.051
F -1.982 -1.847 -1.460
H -1.472 3.102 1.741
H 0.980 1.096 -1.037
H 2.076 1.295 0.323
H 1.672 -1.068 -0.185
H -1.207 -0.505 0.670
H -0.485 -2.111 0.523

Rotational constants (GHz): 1.512, 0.775, 0.616